Calculated isomers (gas phase, 298.15 K, machine-learned potential, ±0.009 eV)

C7H11NO2:

| isomer | relative enthalpy (eV) |
| --- | --- |
| C=CC/C(=N\C)C(=O)OC | 0.010 |
| C=CC/C(=N/C)C(=O)OC | 0.000 |

C8H15NOS:

| isomer | relative enthalpy (eV) |
| --- | --- |
| CS[C@H]1CCC(=O)[C@H](CN)C1 | 0.116 |
| CS[C@H]1CCC(=O)[C@@H](CN)C1 | 0.000 |

C3H6BrO2P:

| isomer | relative enthalpy (eV) |
| --- | --- |
| O=C(O)C[P@H]CBr | 0.199 |
| CC(=O)OC[P@H]Br | 0.000 |